Calculated isomers (gas phase, 298.15 K)

C8H9FO (±1.9 kJ/mol)

| isomer | ΔH relative to the lowest isomer listed (kJ/mol) |
| --- | --- |
| FCOCc1ccccc1 | 0 |
| C#C[C@H]1CCC(=O)[C@H](F)C1 | 130 |
| C#C[C@H]1C[C@H](F)CCC1=O | 121 |
| CC#C[C@H]1CC[C@H](F)C1=O | 141 |
| C=C/C=C(\F)C(=O)C(=C)C | 128 |

C15H19ClSi (±1.1 kJ/mol)

| isomer | ΔH relative to the lowest isomer listed (kJ/mol) |
| --- | --- |
| C[Si](C)(C)[C@@H]1C=C[C@H](c2ccc(Cl)cc2)C=C1 | 2 |
| C[Si](C)(C)[C@@H]1C=C[C@@H](c2ccc(Cl)cc2)C=C1 | 0 |

C8H11ClN2O2S2 (±3 kJ/mol)

| isomer | ΔH relative to the lowest isomer listed (kJ/mol) |
| --- | --- |
| COC(=O)[C@H]1N(C)CSC[C@]1(Cl)SC#N | 58 |
| CS[C@H](N)c1cccc(S(N)(=O)=O)c1Cl | 0 |

C11H15N3O3S (±1.2 kJ/mol)

| isomer | ΔH relative to the lowest isomer listed (kJ/mol) |
| --- | --- |
| CNc1cccc(/N=C(/C2COC2)S(N)(=O)=O)c1 | 0 |
| CNc1cccc(/N=C(\C2COC2)S(N)(=O)=O)c1 | 0 |

C7H12N2O2 (±0.9 kJ/mol)

| isomer | ΔH relative to the lowest isomer listed (kJ/mol) |
| --- | --- |
| C=CCC(=O)O/N=C/N(C)C | 0 |
| C=CCC(=O)O/N=C\N(C)C | 13 |

C12H13NO (±1 kJ/mol)

| isomer | ΔH relative to the lowest isomer listed (kJ/mol) |
| --- | --- |
| C=Cc1cccc(/C=C/CC(N)=O)c1 | 0 |
| C=Cc1cccc(/C=C\CC(N)=O)c1 | 4 |